Calculated positions (Å) and forces (kcal/mol/Å, ±0.2), distorted molecules. Atoms in the order of the SMILES, hydrogens last

CN(C)c1nccc(O)n1:

Energy above the relaxed shape: 29.1 kcal/mol

C1: at (-2.034, 1.006, -0.223); force (-22.8, 18.1, 59.0)
N2: at (-0.819, 0.624, -0.842); force (-6.9, -29.4, -15.8)
C3: at (-0.514, 1.316, -2.042); force (72.6, 61.7, 34.1)
C4: at (0.112, -0.144, -0.237); force (-4.8, 34.4, 67.5)
N5: at (1.337, -0.182, -0.765); force (-4.4, -29.7, 16.4)
C6: at (2.213, -0.927, -0.029); force (-2.6, 2.1, -32.4)
C7: at (1.952, -1.547, 1.154); force (13.9, 7.5, 31.6)
C8: at (0.695, -1.228, 1.691); force (-26.9, -34.8, 20.8)
O9: at (0.266, -1.781, 2.855); force (199.9, -68.1, -32.6)
N10: at (-0.240, -0.560, 1.103); force (6.0, 25.4, -86.9)
H11: at (-2.394, 0.179, 0.446); force (6.2, 22.3, -15.1)
H12: at (-1.909, 1.965, 0.438); force (-1.4, -36.5, -21.9)
H13: at (-2.810, 1.267, -0.945); force (6.2, -6.6, -3.1)
H14: at (-1.356, 1.532, -2.613); force (-34.3, 1.5, -20.7)
H15: at (-0.062, 2.360, -1.681); force (-17.8, -39.1, -24.9)
H16: at (0.280, 0.845, -2.611); force (-4.0, -4.1, 0.2)
H17: at (3.153, -1.088, -0.526); force (8.6, 3.9, 2.2)
H18: at (2.743, -2.022, 1.762); force (-17.8, 2.8, -14.1)
H19: at (-0.508, -1.476, 3.051); force (-169.6, 68.6, 35.6)

C=CC1=CCC[C@@H]1C(=O)OC:

Energy above the relaxed shape: 118.0 kcal/mol

C1: at (-0.844, 0.802, 2.576); force (215.2, -58.9, -435.2)
C2: at (-1.202, 1.347, 1.356); force (-44.9, 43.2, 101.6)
C3: at (-0.569, 1.276, 0.147); force (82.9, -68.8, -73.1)
C4: at (-0.848, 1.754, -1.086); force (-38.5, 26.4, 60.8)
C5: at (0.022, 1.443, -2.173); force (2.5, 58.7, -73.9)
C6: at (1.207, 0.960, -1.472); force (30.1, -170.6, -19.3)
C7: at (0.732, 0.282, -0.055); force (-96.9, 76.7, -139.3)
C8: at (0.305, -1.125, -0.272); force (80.4, 55.2, 177.4)
O9: at (-0.153, -1.773, -1.079); force (-57.3, -48.1, -121.8)
O10: at (0.599, -1.738, 1.005); force (1.3, 50.6, -51.6)
C11: at (0.263, -3.034, 0.936); force (-24.7, -130.5, 32.0)
H12: at (0.027, 0.185, 2.476); force (3.6, -12.4, 15.9)
H13: at (-1.255, 0.932, 3.287); force (-214.4, 70.7, 371.7)
H14: at (-1.948, 2.165, 1.410); force (-3.0, -17.6, -2.7)
H15: at (-1.701, 2.360, -1.190); force (-25.0, 17.4, -7.8)
H16: at (-0.542, 0.747, -2.835); force (21.3, 3.7, 4.2)
H17: at (0.318, 2.406, -2.851); force (-22.2, -48.5, 33.8)
H18: at (2.060, 1.560, -1.382); force (17.0, 29.5, 8.2)
H19: at (1.629, -0.055, -2.091); force (-16.1, 62.8, 30.8)
H20: at (1.470, 0.588, 0.523); force (71.8, -3.0, 82.1)
H21: at (0.650, -3.726, 0.055); force (2.9, 41.7, 39.6)
H22: at (0.596, -3.425, 1.972); force (-11.7, -0.3, -42.6)
H23: at (-0.849, -3.289, 0.827); force (25.7, 22.0, 9.2)